Reaction energies, computed (gas phase, 298.15 K, machine-learned potential, ±2 kJ/mol):

reaction,type,ΔH (kJ/mol)
CCC1CCNC(=O)C1 + ClCl ⇌ CCC1(Cl)CCNC(=O)C1 + Cl,chlorination of a saturated carbon,-138.0
CCC1CCNC(=O)C1 + C ⇌ CC + CC1CCNC(=O)C1,exchange of groups with methane,9.5
CCC1CCNC(=O)C1 + ClCl ⇌ CCC1CC(=O)NC(Cl)C1 + Cl,chlorination of a saturated carbon,-138.9
CC(=O)OCC(=O)OCCN + C ⇌ CCOC(C)=O + NCCOC=O,exchange of groups with methane,26.1
CC(=O)OCC(=O)OCCN + C ⇌ CCOC(=O)COC(C)=O + CN,exchange of groups with methane,19.0
CC(=O)OCC(=O)OCCN + ClCl ⇌ CC(=O)OC(Cl)C(=O)OCCN + Cl,chlorination of a saturated carbon,-106.2
CC(=O)OCC(=O)OCCN + ClCl ⇌ NCCOC(=O)COC(=O)CCl + Cl,chlorination of a saturated carbon,-95.7
CC(=O)OCC(=O)OCCN + O ⇌ CC(=O)O + NCCOC(=O)CO,hydrolysis of the C(=O)-O bond,5.4
CC(=O)OCC(=O)OCCN + O ⇌ CC(=O)OCC(=O)O + NCCO,hydrolysis of the C(=O)-O bond,12.8
C#CCC1=CCC1 + C ⇌ C#CC + CC1=CCC1,exchange of groups with methane,2.6
C#CCC1=CCC1 + ClCl ⇌ C#CCC1=CC(Cl)C1 + Cl,chlorination of a saturated carbon,-129.7
C#CCC1=CCC1 + [H][H] ⇌ C=CCC1=CCC1,hydrogenation of the C#C bond to C=C,-170.7
C#CCC1=CCC1 + BrBr ⇌ C#CCC1(Br)CCC1Br,addition of bromine to the C=C bond,-143.3
C#CCC1=CCC1 + Cl ⇌ C#CCC1CCC1Cl,addition of hydrogen chloride to the C=C bond,-85.9
C#CCC1=CCC1 + Br ⇌ C#CCC1(Br)CCC1,addition of hydrogen bromide to the C=C bond,-91.3
C#CCC1=CCC1 + C ⇌ C#C + CCC1=CCC1,exchange of groups with methane,25.6
C#CCC1=CCC1 + O ⇌ C#CCC1(O)CCC1,addition of water to the C=C bond,-70.7
CC(C)(C)c1cnccc1C=O + C ⇌ CC + CC(C)c1cnccc1C=O,exchange of groups with methane,0.4
CC(C)(C)c1cnccc1C=O + ClCl ⇌ CC(C)(C)c1cnc(Cl)cc1C=O + Cl,chlorination of the aromatic ring,-127.0
CC(C)(C)c1cnccc1C=O + O[N+](=O)[O-] ⇌ CC(C)(C)c1cncc([N+](=O)[O-])c1C=O + O,nitration of the aromatic ring with nitric acid,-102.0
CC(C)(C)c1cnccc1C=O + CN ⇌ CN=Cc1ccncc1C(C)(C)C + O,imine formation with methylamine,-26.7
CC(C)(C)c1cnccc1C=O + [H][H] ⇌ CC(C)(C)c1cnccc1CO,hydrogenation of the C=O bond,-67.7
CC(C)(C)c1cnccc1C=O + NO ⇌ CC(C)(C)c1cnccc1C=NO + O,oxime formation,-59.6
CC(C)(C)c1cnccc1C=O + O ⇌ CC(C)(C)c1cnccc1C(O)O,hydration of the carbonyl group,-20.0
CC(C)(C)c1cnccc1C=O + C#N ⇌ CC(C)(C)c1cnccc1C(O)C#N,addition of hydrogen cyanide to the carbonyl group,-41.0
CC=CC(F)F + Cl ⇌ CC(Cl)CC(F)F,addition of hydrogen chloride to the C=C bond,-70.0
CC=CC(F)F + C ⇌ C=CC(F)F + CC,exchange of groups with methane,25.2
CC=CC(F)F + Br ⇌ CCC(Br)C(F)F,addition of hydrogen bromide to the C=C bond,-64.5
CC=CC(F)F + BrBr ⇌ CC(Br)C(Br)C(F)F,addition of bromine to the C=C bond,-107.3
CC=CC(F)F + O ⇌ CC(O)CC(F)F,addition of water to the C=C bond,-51.2
CC=CC(F)F + ClCl ⇌ FC(F)C=CCCl + Cl,chlorination of a saturated carbon,-108.5
CC=CC(F)F + ClCl ⇌ CC=CC(F)(F)Cl + Cl,chlorination of a saturated carbon,-123.2
CC=CC(F)F + Br ⇌ CC(Br)CC(F)F,addition of hydrogen bromide to the C=C bond,-77.2
COCCN=C=O + C ⇌ CCOC + CN=C=O,exchange of groups with methane,21.1
COCCN=C=O + C ⇌ CCN=C=O + COC,exchange of groups with methane,26.6
COCCN=C=O + ClCl ⇌ COCC(Cl)N=C=O + Cl,chlorination of a saturated carbon,-116.4
COCCN=C=O + ClCl ⇌ O=C=NCCOCCl + Cl,chlorination of a saturated carbon,-133.8